**Computed conformers (gas phase, atoms numbered as in the SMILES, hydrogens last, ±0.4 kJ/mol)**

O=C(CCc1ccccc1)/N=C\C1CCC1:

conformer: shape | ΔE (kJ/mol)
1: O1-C2-C3-C4 32°; C2-C3-C4-C5 65°; C3-C4-C5-C6 -103°; O1-C2-N11-C12 -84°; N11-C12-C13-C14 122° | 0.0
2: O1-C2-C3-C4 32°; C2-C3-C4-C5 64°; C3-C4-C5-C6 74°; O1-C2-N11-C12 -85°; N11-C12-C13-C14 132° | 5.9
3: O1-C2-C3-C4 -139°; C2-C3-C4-C5 55°; C3-C4-C5-C6 45°; O1-C2-N11-C12 60°; N11-C12-C13-C14 -111° | 10.3
4: O1-C2-C3-C4 -5°; C2-C3-C4-C5 179°; C3-C4-C5-C6 -88°; O1-C2-N11-C12 74°; N11-C12-C13-C14 138° | 13.1

O=C(CCc1ccccc1)/N=C/CO:

1: O1-C2-C3-C4 4°; C2-C3-C4-C5 -180°; C3-C4-C5-C6 -93°; O1-C2-N11-C12 -42°; N11-C12-C13-O14 -1°; hydrogen bond O14-H···N11 2.07 Å | 0.0
2: O1-C2-C3-C4 73°; C2-C3-C4-C5 59°; C3-C4-C5-C6 -98°; O1-C2-N11-C12 49°; N11-C12-C13-O14 1°; hydrogen bond O14-H···N11 2.07 Å | 2.6
3: O1-C2-C3-C4 83°; C2-C3-C4-C5 59°; C3-C4-C5-C6 -102°; O1-C2-N11-C12 50°; N11-C12-C13-O14 0°; hydrogen bond O14-H···N11 2.07 Å | 2.7
4: O1-C2-C3-C4 -121°; C2-C3-C4-C5 -179°; C3-C4-C5-C6 -92°; O1-C2-N11-C12 43°; N11-C12-C13-O14 0°; hydrogen bond O14-H···N11 2.07 Å | 3.1
5: O1-C2-C3-C4 -116°; C2-C3-C4-C5 60°; C3-C4-C5-C6 -94°; O1-C2-N11-C12 -40°; N11-C12-C13-O14 -1°; hydrogen bond O14-H···N11 2.06 Å | 3.3

O=C(CCc1ccccc1)/N=C\CO:

1: O1-C2-C3-C4 -34°; C2-C3-C4-C5 -63°; C3-C4-C5-C6 -73°; O1-C2-N11-C12 63°; N11-C12-C13-O14 -82°; hydrogen bond O14-H···O1 2.05 Å | 0.0
2: O1-C2-C3-C4 -142°; C2-C3-C4-C5 55°; C3-C4-C5-C6 -128°; O1-C2-N11-C12 57°; N11-C12-C13-O14 -84°; hydrogen bond O14-H···O1 2.06 Å | 1.2
3: O1-C2-C3-C4 148°; C2-C3-C4-C5 -56°; C3-C4-C5-C6 140°; O1-C2-N11-C12 -60°; N11-C12-C13-O14 -141° | 2.2
4: O1-C2-C3-C4 46°; C2-C3-C4-C5 62°; C3-C4-C5-C6 -115°; O1-C2-N11-C12 -66°; N11-C12-C13-O14 -131° | 3.8
5: O1-C2-C3-C4 19°; C2-C3-C4-C5 75°; C3-C4-C5-C6 -94°; O1-C2-N11-C12 60°; N11-C12-C13-O14 -84°; hydrogen bond O14-H···O1 2.07 Å | 8.6

O=C(CCc1ccccc1)/N=C/F:

1: O1-C2-C3-C4 63°; C2-C3-C4-C5 56°; C3-C4-C5-C6 72°; O1-C2-N11-C12 -75° | 0.0
2: O1-C2-C3-C4 137°; C2-C3-C4-C5 -49°; C3-C4-C5-C6 -38°; O1-C2-N11-C12 -64° | 2.9
3: O1-C2-C3-C4 29°; C2-C3-C4-C5 70°; C3-C4-C5-C6 -96°; O1-C2-N11-C12 -56° | 3.0
4: O1-C2-C3-C4 6°; C2-C3-C4-C5 -179°; C3-C4-C5-C6 -90°; O1-C2-N11-C12 -48° | 6.1

O=C(CCc1ccccc1)/N=C\F:

1: O1-C2-C3-C4 -25°; C2-C3-C4-C5 -72°; C3-C4-C5-C6 96°; O1-C2-N11-C12 87° | 0.0
2: O1-C2-C3-C4 -16°; C2-C3-C4-C5 -75°; C3-C4-C5-C6 95°; O1-C2-N11-C12 -91° | 0.3
3: O1-C2-C3-C4 2°; C2-C3-C4-C5 180°; C3-C4-C5-C6 -86°; O1-C2-N11-C12 92° | 0.3
4: O1-C2-C3-C4 -153°; C2-C3-C4-C5 56°; C3-C4-C5-C6 44°; O1-C2-N11-C12 70° | 4.6

O=C(CCl)/N=C/[C@H]1CO1:

1: O1-C2-C3-Cl4 -126°; O1-C2-N5-C6 61°; N5-C6-C7-C8 145° | 0.0
2: O1-C2-C3-Cl4 125°; O1-C2-N5-C6 -63°; N5-C6-C7-C8 142° | 0.3
3: O1-C2-C3-Cl4 132°; O1-C2-N5-C6 -59°; N5-C6-C7-C8 142° | 0.4